# Reaction energies (calculated, isolated molecules, 298.15 K, ±0.03 eV)

| reaction | type | heat of reaction (eV) | ΔG (eV) |
| --- | --- | --- | --- |
| S=C(Cl)CC1CCC1 + methane, C ⇌ ethylcyclobutane, CCC1CCC1 + S=CCl | exchange of groups with methane | 0.382 | 0.286 |
| S=C(Cl)CC1CCC1 + methane, C ⇌ CC(=S)Cl + methylcyclobutane, CC1CCC1 | exchange of groups with methane | 0.122 | 0.019 |
| S=C(Cl)CC1CCC1 + hydrogen, [H][H] ⇌ CCC(C)CC(=S)Cl | opening of the four-membered ring with hydrogen | -1.542 | -1.227 |
| S=C(Cl)CC1CCC1 + chlorine, ClCl ⇌ S=C(Cl)CC1CC(Cl)C1 + hydrogen chloride, Cl | chlorination of a saturated carbon | -1.374 | -1.350 |
| S=C(S)CCc1ccccc1 + methane, C ⇌ CCC(=S)S + toluene, Cc1ccccc1 | exchange of groups with methane | 0.157 | 0.002 |
| S=C(S)CCc1ccccc1 + nitric acid, O[N+](=O)[O-] ⇌ O=[N+]([O-])c1ccccc1CCC(=S)S + water, O | nitration of the aromatic ring with nitric acid | -1.234 | -1.160 |
| S=C(S)CCc1ccccc1 + methane, C ⇌ CC(=S)S + ethylbenzene, CCc1ccccc1 | exchange of groups with methane | 0.160 | 0.003 |
| S=C(S)CCc1ccccc1 + chlorine, ClCl ⇌ S=C(S)CCc1ccc(Cl)cc1 + hydrogen chloride, Cl | chlorination of the aromatic ring | -1.277 | -1.248 |